## Enthalpies of isomers (calculated, gas phase, 298.15 K)

### C6H9NO4 (±0.009 eV)

| isomer | ΔH relative to the lowest isomer listed (eV) |
| --- | --- |
| COC(=O)C/C=N\CC(=O)O | 0.065 |
| COC(=O)C/C=N/CC(=O)O | 0.000 |

### C16H13FO (±0.012 eV)

| isomer | ΔH relative to the lowest isomer listed (eV) |
| --- | --- |
| O=C(/C=C\c1ccc(F)cc1)Cc1ccccc1 | 0.203 |
| O=C(/C=C/c1ccc(F)cc1)Cc1ccccc1 | 0.000 |

### C13H22FNO3S (±0.013 eV)

| isomer | ΔH relative to the lowest isomer listed (eV) |
| --- | --- |
| COC(=O)[C@@H]1CN[C@@]2(F)CS[C@H](C)[C@]2(C)[C@@H]1CCO | 0.341 |
| COC(=O)[C@@H]1CN[C@]2(F)CS[C@@H](C)[C@]2(C)[C@@H]1CCO | 0.151 |
| COC(=O)[C@@H]1CN[C@@]2(F)CS[C@@H](C)[C@@]2(C)[C@H]1CCO | 0.029 |
| COC(=O)[C@@H]1CN[C@@]2(F)CS[C@@H](C)[C@]2(C)[C@H]1CCO | 0.000 |

### C6H9F4NO (±0.01 eV)

| isomer | ΔH relative to the lowest isomer listed (eV) |
| --- | --- |
| F[C@@H]1CCCN[C@H]1OC(F)(F)F | 0.007 |
| F[C@@H]1CCCN[C@@H]1OC(F)(F)F | 0.000 |

### C12H9ClO2 (±0.03 eV)

| isomer | ΔH relative to the lowest isomer listed (eV) |
| --- | --- |
| C#C/C=C/C(=O)OCc1ccc(Cl)cc1 | 2.607 |
| C#Cc1c(Cl)cc(C(C)=O)c(C=O)c1C | 2.540 |
| C#CC(=O)CCC(=O)c1ccc(Cl)cc1 | 2.502 |
| C#CCC(=O)CC(=O)c1ccc(Cl)cc1 | 2.458 |
| C#CCC(=O)/C=C(\O)c1ccc(Cl)cc1 | 2.312 |
| Clc1ccc(-c2ccc([C@@H]3CO3)o2)cc1 | 2.300 |
| C=C/C=C(/C(=O)C=O)c1ccc(Cl)cc1 | 2.156 |
| O=C(Cc1ccco1)c1ccc(Cl)cc1 | 1.251 |
| COC(=O)c1cccc2ccc(Cl)cc12 | 0.113 |
| CC(=O)Oc1cccc2ccc(Cl)cc12 | 0.033 |
| CC(=O)Oc1ccc2cccc(Cl)c2c1 | 0.019 |
| COC(=O)c1ccc2cccc(Cl)c2c1 | 0.000 |

### C8H10O2S (±0.009 eV)

| isomer | ΔH relative to the lowest isomer listed (eV) |
| --- | --- |
| C=C[C@@H](C=O)S/C=C/C(C)=O | 0.048 |
| C=C[C@@H](C=O)S/C=C\C(C)=O | 0.000 |

### C14H16O3 (±0.012 eV)

| isomer | ΔH relative to the lowest isomer listed (eV) |
| --- | --- |
| O=C(/C=C\Oc1ccccc1)OCC1CCC1 | 0.133 |
| O=C(/C=C/Oc1ccccc1)OCC1CCC1 | 0.000 |

### C4H9BClFO2 (±0.018 eV)

| isomer | ΔH relative to the lowest isomer listed (eV) |
| --- | --- |
| OB(O)CC[C@@H](Cl)CF | 0.032 |
| OB(O)[C@@H](Cl)CCCF | 0.000 |